Geometry and vibrations (computed, gas phase, Å, at the energy minimum)

O=C1CC[C@@H](C2CC2)C[C@@H]1C1CC1, C12H18O

31
O=C1CC[C@@H](C2CC2)C[C@@H]1C1CC1 C12H18O
H -4.148 0.192 0.422
C 1.049 -0.445 -0.241
H -0.333 0.241 -3.348
C -2.458 0.491 1.842
H -2.059 1.309 2.423
H -1.077 2.240 0.379
H 1.673 -1.716 2.105
H 3.836 -2.521 0.026
C -0.854 1.257 -0.050
C -3.315 0.838 0.652
H -1.091 -0.704 -2.061
C -0.878 1.391 -1.574
H -1.857 -0.709 0.105
H -2.714 -0.389 2.412
H 0.550 0.714 1.505
H -3.482 1.886 0.449
O 1.934 -0.386 -2.473
C 0.969 -0.276 -1.749
H -1.886 1.637 -1.910
C 2.577 -1.497 1.554
H 3.203 -0.123 -0.064
C 2.426 -0.819 0.222
C -0.395 0.112 -2.270
H 2.080 -2.991 -0.017
C 2.821 -2.262 0.279
H 3.429 -1.245 2.165
C 0.543 0.848 0.421
H -0.227 2.216 -1.872
C -1.923 0.314 0.451
H 1.252 1.649 0.192
H 0.356 -1.253 0.025

Frequencies (harmonic, cm-1): 51, 63, 77, 91, 145, 169, 194, 246, 283, 302, 353, 386, 432, 435, 502, 572, 614, 698, 751, 772, 792, 825, 829, 835, 842, 883, 911, 922, 943, 955, 977, 993, 999, 1047, 1050, 1055, 1072, 1075, 1076, 1096, 1127, 1133, 1139, 1154, 1177, 1198, 1200, 1204, 1226, 1232, 1248, 1270, 1296, 1310, 1335, 1341, 1353, 1375, 1378, 1443, 1447, 1474, 1474, 1482, 1490, 1501, 1518, 1521, 1770, 3004, 3014, 3026, 3035, 3042, 3077, 3084, 3120, 3138, 3140, 3144, 3147, 3157, 3171, 3226, 3227, 3239, 3241
Zero-point energy: 173.5 kcal/mol
Entropy at 298.15 K (vibrations below 60 cm^-1 counted as 60): 463.2 J/(mol K)
Rotational constants (GHz): 1.208, 0.564, 0.429

O=C[C@@H]1CCC[C@@H](S(=O)(=O)NC2CCCCC2)CC1, C14H25NO3S

44
O=C[C@@H]1CCC[C@@H](S(=O)(=O)NC2CCCCC2)CC1 C14H25NO3S
H -0.242 2.411 -5.036
H -0.107 -1.203 -3.950
C 0.483 1.960 -3.056
H 0.290 -2.263 2.350
H -0.130 2.708 -2.553
C -0.449 0.956 2.783
H 0.210 0.145 -5.995
H -0.893 -2.838 1.199
C -1.317 -1.068 4.130
C 0.868 -0.744 -4.139
H 2.153 1.636 -0.941
H 1.584 -1.184 -2.138
C 1.490 -0.329 -2.809
H -1.504 1.125 2.555
C 0.270 0.416 1.544
H 2.500 0.056 -2.982
O 0.262 -2.235 5.542
C 0.662 0.758 -2.136
O -0.929 2.027 -0.114
N 1.288 1.119 -0.858
H -1.312 -0.503 0.431
H -1.151 1.167 -4.201
H -0.297 0.636 4.907
H -2.509 -1.087 2.329
H 0.718 -0.413 3.971
C -0.840 -2.162 5.056
C 0.685 0.455 -5.063
H -1.592 -2.949 5.261
C -0.275 0.038 3.995
C -0.363 -0.804 0.882
H -0.324 0.355 -1.895
C -0.625 -1.982 1.820
H 1.667 0.860 -5.326
O 1.190 2.784 0.955
H 1.309 0.202 1.807
H 0.292 -1.131 0.072
S 0.395 1.752 0.362
H 1.468 2.406 -3.238
C -0.140 1.543 -4.384
C -1.761 -1.720 2.810
H 1.487 -1.504 -4.617
H -2.222 -0.668 4.603
H -0.018 1.929 3.018
H -2.271 -2.657 3.047

Frequencies (harmonic, cm-1): 27, 27, 41, 54, 64, 95, 122, 138, 168, 199, 222, 235, 236, 256, 282, 289, 304, 331, 338, 375, 403, 424, 433, 443, 464, 478, 495, 528, 561, 610, 615, 675, 736, 797, 798, 817, 833, 842, 858, 858, 902, 908, 914, 930, 942, 953, 970, 1014, 1027, 1043, 1048, 1053, 1072, 1075, 1093, 1096, 1118, 1128, 1148, 1168, 1174, 1175, 1185, 1198, 1221, 1256, 1264, 1272, 1279, 1292, 1295, 1298, 1328, 1331, 1339, 1348, 1349, 1371, 1372, 1374, 1382, 1384, 1387, 1390, 1398, 1400, 1407, 1410, 1429, 1460, 1486, 1492, 1493, 1494, 1498, 1498, 1499, 1507, 1512, 1516, 1779, 2902, 3007, 3008, 3013, 3018, 3023, 3027, 3028, 3030, 3033, 3044, 3052, 3054, 3063, 3073, 3079, 3079, 3080, 3082, 3086, 3087, 3094, 3101, 3102, 3560
Zero-point energy: 243.5 kcal/mol
Entropy at 298.15 K (vibrations below 60 cm^-1 counted as 60): 588.7 J/(mol K)
Rotational constants (GHz): 0.741, 0.159, 0.143

C#COB(O)c1ccc(S)cc1CN, C9H10BNO2S

24
C#COB(O)c1ccc(S)cc1CN C9H10BNO2S
C 3.083 1.517 1.933
H -0.609 1.329 1.900
O 2.426 0.858 1.018
C 1.134 -0.076 -1.357
C 0.403 -0.001 -0.166
H -1.147 -1.001 1.951
H -0.315 -1.922 -4.676
O 0.367 1.378 2.032
H -2.552 -1.333 0.942
B 1.031 0.781 1.039
S -1.327 -2.137 -3.830
H -2.850 0.686 2.202
H -2.666 1.129 0.644
H -2.320 -1.746 -1.232
H 1.236 -0.738 -3.395
C 3.755 2.101 2.739
C -0.611 -1.308 -2.453
H 4.328 2.619 3.464
N -2.189 0.719 1.437
C 0.644 -0.709 -2.491
C -1.725 -0.638 1.100
H 2.117 0.375 -1.394
C -0.863 -0.620 -0.138
C -1.351 -1.264 -1.270

Frequencies (harmonic, cm-1): 47, 65, 93, 107, 126, 142, 166, 219, 229, 238, 276, 294, 361, 386, 417, 430, 445, 470, 507, 534, 559, 580, 629, 658, 690, 736, 768, 840, 872, 880, 906, 940, 977, 986, 1028, 1037, 1052, 1118, 1149, 1170, 1174, 1234, 1242, 1281, 1294, 1333, 1382, 1410, 1440, 1458, 1524, 1529, 1592, 1640, 1650, 2237, 2718, 3032, 3082, 3164, 3182, 3198, 3289, 3483, 3498, 3585
Zero-point energy: 112.6 kcal/mol
Entropy at 298.15 K (vibrations below 60 cm^-1 counted as 60): 493.4 J/(mol K)
Rotational constants (GHz): 1.150, 0.323, 0.257

CN(C)[C@@H]1C[C@@H]1C(F)(F)F, C6H10F3N

20
CN(C)[C@@H]1C[C@@H]1C(F)(F)F C6H10F3N
H 2.421 -1.019 -1.367
N 0.879 -0.200 -0.230
H -2.229 -1.606 -0.240
H -2.102 0.322 1.377
H 2.681 0.742 0.223
F -2.698 2.270 -0.107
F -0.956 1.848 -1.293
H 0.836 -1.763 -1.615
H -1.428 -0.557 -1.511
H -0.253 -1.251 1.258
C 1.782 0.406 0.736
F -0.738 2.579 0.721
C 1.508 -1.343 -0.870
C -1.500 0.369 0.481
H 2.076 -0.301 1.526
H 1.304 1.266 1.198
C -1.551 -0.798 -0.466
H 1.768 -2.133 -0.149
C -1.456 1.758 -0.064
C -0.345 -0.590 0.393

Frequencies (harmonic, cm-1): 46, 92, 118, 188, 239, 247, 270, 283, 331, 380, 423, 490, 525, 540, 611, 704, 771, 794, 857, 952, 997, 1059, 1064, 1072, 1080, 1126, 1140, 1152, 1168, 1183, 1204, 1222, 1260, 1311, 1334, 1415, 1444, 1451, 1473, 1493, 1504, 1507, 1515, 1522, 2945, 2949, 3041, 3084, 3090, 3133, 3146, 3158, 3195, 3255
Zero-point energy: 100.9 kcal/mol
Entropy at 298.15 K (vibrations below 60 cm^-1 counted as 60): 410.4 J/(mol K)
Rotational constants (GHz): 2.301, 0.944, 0.826

COC(=O)[C@@H]1C(=O)N[C@H]1OC(C)=O, C7H9NO5

22
COC(=O)[C@@H]1C(=O)N[C@H]1OC(C)=O C7H9NO5
C -0.393 -0.477 -0.484
H -2.471 -2.921 1.800
C 1.543 -0.172 -1.190
O 1.500 2.444 0.810
C 0.583 1.839 0.054
O -1.978 -2.376 -1.232
N 0.466 -0.939 -1.546
H 2.245 4.212 1.425
H 1.184 -0.009 1.000
C 1.446 3.878 0.775
C -2.027 -3.419 0.941
C 0.776 0.352 0.062
H 1.600 4.231 -0.240
H 0.241 -1.439 -2.390
H 0.482 4.224 1.135
H -1.264 0.081 -0.812
O 2.615 0.032 -1.677
H -2.732 -4.114 0.501
C -1.626 -2.403 -0.081
O -0.266 2.412 -0.580
H -1.143 -3.951 1.287
O -0.780 -1.485 0.442

Frequencies (harmonic, cm-1): 36, 47, 58, 76, 93, 114, 135, 150, 195, 205, 246, 325, 355, 426, 482, 506, 537, 604, 611, 675, 734, 763, 819, 899, 932, 979, 1009, 1015, 1040, 1074, 1077, 1102, 1162, 1172, 1186, 1212, 1236, 1275, 1298, 1364, 1399, 1406, 1428, 1480, 1482, 1487, 1497, 1507, 1791, 1804, 1880, 3068, 3070, 3142, 3143, 3148, 3155, 3185, 3188, 3631
Zero-point energy: 104.5 kcal/mol
Entropy at 298.15 K (vibrations below 60 cm^-1 counted as 60): 490.5 J/(mol K)
Rotational constants (GHz): 1.535, 0.432, 0.382

NC(=O)N1C[C@@H]2CC[C@@](N)(Br)C[C@@H]2C[C@H]1Cl, C10H17BrClN3O

33
NC(=O)N1C[C@@H]2CC[C@@](N)(Br)C[C@@H]2C[C@H]1Cl C10H17BrClN3O
C 1.132 -1.948 -0.034
C 3.087 -0.977 0.930
H 2.347 1.150 -0.467
H -2.747 -0.944 -1.250
C -0.343 -1.614 -0.122
H 4.600 -0.016 1.775
H -0.079 0.841 1.314
H 3.442 1.037 1.140
C 1.728 0.302 -0.744
H -0.372 -0.851 -2.101
H -0.892 -2.509 -0.414
H -3.033 0.524 1.989
C -2.105 -0.066 -1.156
H -2.263 0.539 -2.049
H 1.351 -2.678 0.735
H 0.183 1.419 -1.666
N -2.688 -0.022 1.212
C -0.628 -0.481 -1.104
C -0.183 1.479 0.434
H -1.965 2.484 1.178
C 0.268 0.731 -0.817
Cl 1.667 -2.771 -1.584
H 2.064 -0.039 -1.728
H -0.667 -1.338 0.881
H 0.458 2.351 0.589
O 3.399 -2.056 1.390
C -1.630 1.946 0.290
H -1.714 2.632 -0.553
N 1.910 -0.781 0.219
Br -4.358 1.564 -0.485
C -2.550 0.762 0.043
N 3.885 0.138 1.085
H -3.306 -0.808 1.068

Frequencies (harmonic, cm-1): 39, 71, 71, 93, 111, 152, 166, 212, 227, 253, 281, 294, 323, 355, 371, 386, 399, 414, 422, 438, 489, 530, 553, 562, 586, 621, 657, 708, 719, 762, 786, 798, 824, 856, 864, 894, 942, 983, 995, 1024, 1030, 1033, 1077, 1087, 1108, 1113, 1127, 1149, 1164, 1198, 1221, 1236, 1272, 1288, 1301, 1305, 1327, 1336, 1352, 1362, 1368, 1371, 1392, 1398, 1405, 1421, 1429, 1446, 1481, 1486, 1495, 1507, 1507, 1633, 1670, 1770, 3010, 3027, 3034, 3036, 3047, 3053, 3061, 3086, 3100, 3106, 3114, 3135, 3176, 3518, 3591, 3608, 3707
Zero-point energy: 175.1 kcal/mol
Entropy at 298.15 K (vibrations below 60 cm^-1 counted as 60): 524.9 J/(mol K)
Rotational constants (GHz): 0.868, 0.167, 0.154